Computed conformers (isolated molecules, atoms numbered as in the SMILES, hydrogens last, from a machine-learned potential, ±0.4 kJ/mol):

C#C[C@@]1(OC=C)N[C@](CO)(OC)CCO1:

conformer	shape	energy above the lowest (kJ/mol)
1	C2-C3-O4-C5 -179°; C3-O4-C5-C6 -178°; N7-C8-C9-O10 -171°; C8-C9-O10-H23 40°; N7-C8-O11-C12 48°; C2 on C3 axial; O4 on C3 equatorial; C9 on C8 axial; O11 on C8 equatorial; hydrogen bond O10-H···O11 2.19 Å	0.00
2	C2-C3-O4-C5 60°; C3-O4-C5-C6 155°; N7-C8-C9-O10 -54°; C8-C9-O10-H23 -58°; N7-C8-O11-C12 -60°; C2 on C3 axial; O4 on C3 equatorial; C9 on C8 axial; O11 on C8 equatorial	2.19
3	C2-C3-O4-C5 -58°; C3-O4-C5-C6 -7°; N7-C8-C9-O10 -41°; C8-C9-O10-H23 42°; N7-C8-O11-C12 70°; C2 on C3 axial; O4 on C3 equatorial; C9 on C8 axial; O11 on C8 equatorial; hydrogen bond O10-H···N7 2.24 Å	2.89
4	C2-C3-O4-C5 -175°; C3-O4-C5-C6 -150°; N7-C8-C9-O10 -42°; C8-C9-O10-H23 42°; N7-C8-O11-C12 70°; C2 on C3 axial; O4 on C3 equatorial; C9 on C8 axial; O11 on C8 equatorial; hydrogen bond O10-H···N7 2.24 Å	4.38
5	C2-C3-O4-C5 -60°; C3-O4-C5-C6 -175°; N7-C8-C9-O10 -56°; C8-C9-O10-H23 47°; N7-C8-O11-C12 160°; hydrogen bond O10-H···N7 2.29 Å	5.86

CN(C)CC(=O)Cl:

conformer	shape	energy above the lowest (kJ/mol)
1	C1-N2-C4-C5 65°; N2-C4-C5-O6 0°	0.00
2	C1-N2-C4-C5 72°; N2-C4-C5-O6 0°	5.06
3	C1-N2-C4-C5 -66°; N2-C4-C5-O6 133°	9.42
4	C1-N2-C4-C5 -65°; N2-C4-C5-O6 72°	9.61

O=C(c1nsnc1Cc1nnns1)N(C1CC1)[C@@H](CO)B(O)O:

conformer	shape	energy above the lowest (kJ/mol)
1	O1-C2-C3-N4 135°; N6-C7-C8-C9 130°; C7-C8-C9-N10 -19°; O1-C2-N14-C15 178°; C2-N14-C15-C16 -58°; hydrogen bond O23-H···O1 1.72 Å	0.00
2	O1-C2-C3-N4 127°; N6-C7-C8-C9 94°; C7-C8-C9-N10 60°; O1-C2-N14-C15 3°; C2-N14-C15-C16 -83°; hydrogen bond O20-H···O23 2.15 Å; hydrogen bond O22-H···N10 2.17 Å	14.42
3	O1-C2-C3-N4 -138°; N6-C7-C8-C9 95°; C7-C8-C9-N10 162°; O1-C2-N14-C15 173°; C2-N14-C15-C16 138°	33.94
4	O1-C2-C3-N4 -143°; N6-C7-C8-C9 -12°; C7-C8-C9-N10 107°; O1-C2-N14-C15 -166°; C2-N14-C15-C16 118°; hydrogen bond O22-H···O1 1.90 Å	35.10
5	O1-C2-C3-N4 -132°; N6-C7-C8-C9 -133°; C7-C8-C9-N10 27°; O1-C2-N14-C15 2°; C2-N14-C15-C16 134°	37.72

FC(F)(F)O[C@@H]1CC[C@@H]2OCSC[C@@H]21:

conformer	shape	energy above the lowest (kJ/mol)
1	F1-C2-O5-C6 -55°; C2-O5-C6-C7 -148°	0.00
2	F1-C2-O5-C6 -64°; C2-O5-C6-C7 -93°; C8 on C9 equatorial; C6 on C14 axial	0.36
3	F1-C2-O5-C6 -64°; C2-O5-C6-C7 -96°	1.61
4	F1-C2-O5-C6 78°; C2-O5-C6-C7 -73°	3.98

FC(F)(F)O[C@@H]1CC[C@H]2OCSC[C@H]21:

conformer	shape	energy above the lowest (kJ/mol)
1	F1-C2-O5-C6 55°; C2-O5-C6-C7 -96°; C8 on C9 equatorial; C6 on C14 axial	0.00
2	F1-C2-O5-C6 79°; C2-O5-C6-C7 80°; C8 on C9 equatorial; C6 on C14 axial	12.38
3	F1-C2-O5-C6 -55°; C2-O5-C6-C7 -151°	13.73
4	F1-C2-O5-C6 55°; C2-O5-C6-C7 -103°	15.00
5	F1-C2-O5-C6 -56°; C2-O5-C6-C7 -146°; C8 on C9 axial; C6 on C14 equatorial	18.79

CSc1csc(C(C)(C)C)n1:

conformer	shape	energy above the lowest (kJ/mol)
1	C1-S2-C3-C4 -151°; S5-C6-C7-C8 112°	0.00
2	C1-S2-C3-C4 -163°; S5-C6-C7-C8 114°	0.40
3	C1-S2-C3-C4 -160°; S5-C6-C7-C8 82°	1.64
4	C1-S2-C3-C4 139°; S5-C6-C7-C8 64°	1.90